Bond lengths and angles, computed (isolated molecules, atoms numbered as in the SMILES, hydrogens last)

NN[C@@H]1C[C@@]2(Br)SCSCC[C@@H]2NC[C@@H](S)[C@H]1C(F)F

| bond | length (Å) |
| --- | --- |
| N1-N2 | 1.430 |
| N2-C3 | 1.467 |
| C3-C4 | 1.543 |
| C4-C5 | 1.530 |
| C5-Br6 | 1.982 |
| C5-S7 | 1.831 |
| S7-C8 | 1.798 |
| C8-S9 | 1.825 |
| S9-C10 | 1.802 |
| C10-C11 | 1.519 |
| C11-C12 | 1.529 |
| C12-N13 | 1.455 |
| N13-C14 | 1.454 |
| C14-C15 | 1.533 |
| C15-S16 | 1.835 |
| C15-C17 | 1.542 |
| C17-C18 | 1.516 |
| C18-F19 | 1.374 |
| C18-F20 | 1.356 |
| C17-C3 | 1.555 |
| C12-C5 | 1.541 |

| angle | value (degrees) |
| --- | --- |
| N1-N2-C3 | 109.7 |
| N2-C3-C4 | 111.2 |
| N2-C3-C17 | 106.4 |
| C4-C3-C17 | 118.0 |
| C3-C4-C5 | 115.0 |
| C4-C5-Br6 | 104.7 |
| C4-C5-S7 | 109.5 |
| C4-C5-C12 | 112.5 |
| Br6-C5-S7 | 105.0 |
| Br6-C5-C12 | 109.0 |
| S7-C5-C12 | 115.2 |
| C5-S7-C8 | 104.3 |
| S7-C8-S9 | 116.3 |
| C8-S9-C10 | 101.6 |

NN[C@@H]1C[C@@]2(Br)SCSCC[C@H]2NC[C@@H](S)[C@@H]1C(F)F

| bond | length (Å) |
| --- | --- |
| N1-N2 | 1.425 |
| N2-C3 | 1.463 |
| C3-C4 | 1.546 |
| C4-C5 | 1.547 |
| C5-Br6 | 2.002 |
| C5-S7 | 1.800 |
| S7-C8 | 1.801 |
| C8-S9 | 1.803 |
| S9-C10 | 1.819 |
| C10-C11 | 1.519 |
| C11-C12 | 1.544 |
| C12-N13 | 1.447 |
| N13-C14 | 1.447 |
| C14-C15 | 1.530 |
| C15-S16 | 1.817 |
| C15-C17 | 1.555 |
| C17-C18 | 1.523 |
| C18-F19 | 1.363 |
| C18-F20 | 1.362 |
| C17-C3 | 1.555 |
| C12-C5 | 1.538 |

| angle | value (degrees) |
| --- | --- |
| N1-N2-C3 | 113.9 |
| N2-C3-C4 | 113.8 |
| N2-C3-C17 | 110.9 |
| C4-C3-C17 | 115.9 |
| C3-C4-C5 | 123.3 |
| C4-C5-Br6 | 108.4 |
| C4-C5-S7 | 103.4 |
| C4-C5-C12 | 112.7 |
| Br6-C5-S7 | 108.9 |
| Br6-C5-C12 | 106.8 |
| S7-C5-C12 | 116.4 |
| C5-S7-C8 | 103.8 |
| S7-C8-S9 | 115.7 |
| C8-S9-C10 | 103.3 |

NN[C@@H]1C[C@@]2(Br)SCSCC[C@H]2NC[C@H](S)[C@H]1C(F)F

| bond | length (Å) |
| --- | --- |
| N1-N2 | 1.425 |
| N2-C3 | 1.475 |
| C3-C4 | 1.541 |
| C4-C5 | 1.535 |
| C5-Br6 | 1.983 |
| C5-S7 | 1.815 |
| S7-C8 | 1.804 |
| C8-S9 | 1.794 |
| S9-C10 | 1.806 |
| C10-C11 | 1.530 |
| C11-C12 | 1.530 |
| C12-N13 | 1.455 |
| N13-C14 | 1.456 |
| C14-C15 | 1.537 |
| C15-S16 | 1.832 |
| C15-C17 | 1.545 |
| C17-C18 | 1.517 |
| C18-F19 | 1.368 |
| C18-F20 | 1.363 |
| C17-C3 | 1.552 |
| C12-C5 | 1.559 |

| angle | value (degrees) |
| --- | --- |
| N1-N2-C3 | 115.3 |
| N2-C3-C4 | 108.7 |
| N2-C3-C17 | 111.5 |
| C4-C3-C17 | 109.5 |
| C3-C4-C5 | 115.6 |
| C4-C5-Br6 | 104.0 |
| C4-C5-S7 | 106.3 |
| C4-C5-C12 | 111.7 |
| Br6-C5-S7 | 111.5 |
| Br6-C5-C12 | 107.1 |
| S7-C5-C12 | 115.7 |
| C5-S7-C8 | 105.3 |
| S7-C8-S9 | 118.8 |
| C8-S9-C10 | 101.4 |

NN[C@@H]1C[C@@]2(N)[C@@H](CC[C@@]2(Br)C(N)=O)N[C@@]1(Cl)B(O)O

| bond | length (Å) |
| --- | --- |
| N1-N2 | 1.467 |
| N2-C3 | 1.475 |
| C3-C4 | 1.532 |
| C4-C5 | 1.526 |
| C5-N6 | 1.458 |
| C5-C7 | 1.531 |
| C7-C8 | 1.524 |
| C8-C9 | 1.551 |
| C9-C10 | 1.545 |
| C10-Br11 | 1.966 |
| C10-C12 | 1.537 |
| C12-N13 | 1.351 |
| C12=O14 | 1.218 |
| C7-N15 | 1.454 |
| N15-C16 | 1.401 |
| C16-Cl17 | 1.947 |
| C16-B18 | 1.596 |
| B18-O19 | 1.361 |
| B18-O20 | 1.347 |
| C16-C3 | 1.539 |
| C10-C5 | 1.550 |

| angle | value (degrees) |
| --- | --- |
| N1-N2-C3 | 112.3 |
| N2-C3-C4 | 115.2 |
| N2-C3-C16 | 112.5 |
| C4-C3-C16 | 113.3 |
| C3-C4-C5 | 108.4 |
| C4-C5-N6 | 114.4 |
| C4-C5-C7 | 108.7 |
| C4-C5-C10 | 118.4 |
| N6-C5-C7 | 107.4 |
| N6-C5-C10 | 106.9 |
| C7-C5-C10 | 99.5 |
| C5-C7-C8 | 104.3 |
| C5-C7-N15 | 108.2 |
| C8-C7-N15 | 117.6 |